Calculated geometry (isolated molecules, Å, at the energy minimum)

20
C6H8N2O3S
H 1.38 -1.81 3.79
O 2.11 0.15 2.26
N 0.96 1.36 0.03
H -0.53 -1.42 -0.69
H -3.25 1.99 -3.18
H 1.27 -3.38 2.93
N 0.31 1.75 -1.07
H -1.99 2.78 -2.18
C 1.66 -2.37 2.89
O 1.05 -1.77 1.74
O -2.02 -0.69 -2.91
H -3.02 1.48 -1.48
H 2.74 -2.37 2.79
C -2.53 1.86 -2.38
C 1.38 -0.49 1.54
C -0.35 0.66 -1.45
C 0.73 0.07 0.35
S -1.34 0.63 -2.93
C -0.13 -0.43 -0.60
H 1.55 2.00 0.54

Structure: COC(=O)c1cc([S@](C)=O)n[nH]1